Geometry (computed, gas phase, Å, at the energy minimum):

CC(=O)N[C@H]1CC[C@H]1NC(=O)[C@H](CO)c1ccc(S)cn1, C14H19N3O3S:

Rotational constants (GHz): 0.548, 0.141, 0.132

40
CC(=O)N[C@H]1CC[C@H]1NC(=O)[C@H](CO)c1ccc(S)cn1 C14H19N3O3S
H 3.1896 -0.2935 1.8621
H -1.9996 -1.2942 -3.1061
C -0.4938 1.3052 -4.6681
O 1.0895 -2.1128 2.4093
H -2.7534 1.8840 1.9898
N 0.5495 -0.0642 3.1852
H -0.9929 2.1056 2.0076
S -0.7238 2.3937 -6.0315
C 2.8950 -0.6059 2.8638
C -0.1300 -0.4024 -2.5511
O 1.9193 -0.0337 -0.3493
H -1.1307 1.5254 4.4425
O -2.0839 -1.6720 -0.4203
H 3.4912 -1.4667 3.1507
C 1.4464 -1.0162 2.8067
H 0.2371 0.1709 0.6173
H 1.5901 -2.0012 0.0033
H -2.4339 -0.5714 1.6480
C 0.6075 1.3675 -3.8230
C 1.5137 -1.3108 -0.8345
H 1.8493 0.5433 -1.1255
H 2.1912 -1.6392 -1.6263
C 0.0860 -1.3347 -1.3788
H -1.0738 -1.2963 3.5739
C -1.8071 1.4326 2.2757
H 0.8929 0.8013 3.5599
H 1.3793 2.1113 -3.9782
C -1.0127 -1.0924 -0.3379
H 3.0745 0.2143 3.5565
C -1.6521 0.9003 3.7193
C -1.5194 0.0017 1.7787
C -1.2719 -0.5318 -3.3454
H -2.3328 0.2436 -5.0402
H 0.3804 3.1186 -5.8264
C -0.8752 -0.3098 3.1631
C -1.4566 0.3274 -4.4117
H -0.1083 -2.3512 -1.7262
H -2.6039 0.5902 4.1434
N 0.7869 0.5405 -2.7895
N -0.7137 -0.1769 0.6131

CC(=O)N[C@H]1CC[C@@H]1NC(=O)[C@H](CO)c1ccc(S)cn1, C14H19N3O3S:

Rotational constants (GHz): 0.396, 0.232, 0.177

40
CC(=O)N[C@H]1CC[C@@H]1NC(=O)[C@H](CO)c1ccc(S)cn1 C14H19N3O3S
N -2.1070 0.0864 1.3233
H -1.1138 0.7521 3.5803
C 0.2691 1.3821 -1.5371
C -2.5160 -0.1296 -0.0341
C -3.3951 0.5481 -1.8538
H 2.3417 2.0810 0.4030
O -0.5289 -1.5417 1.3167
H 1.2828 0.2429 -3.9190
S 3.2441 -1.7737 3.3451
H -3.8724 1.3630 -2.3898
H -4.6725 -0.6801 -0.4207
H 1.2303 -1.7918 -2.0046
H 4.1454 -0.8919 3.7907
C -0.7255 -0.2249 3.2993
H -0.5955 -0.3477 -2.1014
C -1.0883 -0.6219 1.8903
H 0.3572 -0.2335 3.3950
H -4.3752 1.0099 0.0468
N 2.2264 -1.1569 -0.4610
O 0.2015 2.4960 -1.0379
O 0.8549 -1.3890 -2.8049
H 2.2688 1.6035 -2.1287
C 2.8862 -0.9380 1.8318
H 2.6490 -2.7743 0.7414
C 2.1405 0.1726 -0.5564
H -2.0453 1.8666 -0.7637
H -3.3025 -0.3182 -2.5079
C 2.8057 0.4496 1.7284
C 1.6578 -0.2385 -3.0172
N -0.8028 0.5884 -1.7701
C 1.6308 0.7599 -1.8598
C 2.4402 1.0115 0.5189
H 3.0126 1.0755 2.5862
C 2.5960 -1.6945 0.7032
H -1.1265 -0.9727 3.9818
C -2.0625 0.8447 -1.1394
C -3.9655 0.1425 -0.4720
H -2.4254 0.9148 1.7938
H -2.2166 -1.1418 -0.3027
H 2.6961 -0.5302 -3.1937

CC(=O)N[C@H]1CC[C@]2(C)CO[C@@H]3CCO[C@H]3[C@@H]2C1, C14H23NO3:

Rotational constants (GHz): 0.681, 0.270, 0.224

41
CC(=O)N[C@H]1CC[C@]2(C)CO[C@@H]3CCO[C@H]3[C@@H]2C1 C14H23NO3
H 0.5229 2.8063 -2.0108
H 1.3162 -1.9923 -1.9109
H -2.0404 -4.5897 3.1105
C 2.3248 1.2384 -1.3413
H 1.0879 -1.9106 1.8695
H 1.6171 -0.7075 -3.0773
O 1.9805 2.4131 -0.6161
C -0.9581 -0.7796 -0.6629
H -0.8737 -1.6414 -1.3330
H -2.0184 4.1803 -0.9313
O -1.5662 2.2093 -0.6200
C 1.7790 -0.5030 0.3825
H 1.7094 0.3279 1.0874
C -0.6039 -1.2223 0.7500
H -0.0965 1.5165 0.6512
H 2.9143 -1.2669 -2.0159
H -1.9267 -2.8602 0.4433
H -3.3480 -3.4750 3.4827
C -1.4427 3.5905 -0.2221
C -1.7117 -2.5960 2.4581
H 0.4655 4.0116 0.7721
H 3.3646 1.0222 -1.0958
N -1.4907 -2.2988 1.1521
H 2.2615 1.4576 -2.4157
C -0.0502 0.3462 -1.1587
H -1.9944 -0.4395 -0.6978
C 1.4603 0.0022 -1.0332
H -0.7772 -0.4059 1.4534
C 1.8449 -1.0545 -2.0684
C 0.6444 2.7246 -0.9208
O -1.1938 -1.9657 3.3648
C 0.8620 -1.6334 0.8401
H -0.2738 0.5355 -2.2147
H 0.2677 4.8763 -0.7586
H -3.1616 -4.0979 1.8292
H 1.0115 -2.5240 0.2233
H -1.8722 3.7192 0.7722
C -2.6316 -3.7641 2.7188
H 2.8191 -0.8380 0.4053
C -0.2849 1.6440 -0.4234
C 0.0633 3.9446 -0.2380

CC(=O)N[C@H]1CC[C@]2(/C=N/O)[C@H](C#N)CC[C@H]12, C12H17N3O2:

Rotational constants (GHz): 0.672, 0.320, 0.259

34
CC(=O)N[C@H]1CC[C@]2(/C=N/O)[C@H](C#N)CC[C@H]12 C12H17N3O2
H 2.4801 1.3899 0.3417
H 1.5201 0.2462 -2.3178
C -0.4401 -0.2933 -0.1089
H 3.1739 -2.4863 -3.5095
O 1.8148 -2.6961 -1.2565
C -0.8136 0.8005 0.9361
N -1.2848 1.1824 4.4073
C 1.0881 -0.1781 -0.2906
H -1.9147 -1.8592 0.1519
C -0.9157 -1.3837 1.9929
C 1.8603 -1.7444 -2.0188
N -1.9294 2.0340 -0.8218
C 2.2615 -1.8980 -3.4649
C 1.4200 1.2430 0.1434
H 1.4811 -2.4528 -3.9821
C 0.5401 1.4138 1.3725
H 2.4164 -0.9470 -3.9698
C -0.9010 -1.6308 0.4869
H 1.1122 1.9466 -0.6359
C -1.4029 0.6633 3.3801
H 0.0989 -1.3673 2.3950
H -0.2500 -2.4501 0.1888
H -0.9185 -0.0903 -1.0649
C -1.6944 1.8958 0.4211
H -2.5897 -0.0501 1.8381
H 1.5825 -0.8896 0.3739
O -2.7486 3.1506 -1.0457
H -1.4875 -2.1161 2.5585
H 0.4378 2.4456 1.7055
C -1.5249 0.0206 2.0743
H 0.9555 0.8425 2.2056
N 1.5525 -0.4807 -1.6254
H -2.1113 2.6044 1.1369
H -2.8686 3.1345 -1.9975

CC(=O)N[C@H]1CC[C@]2(/C=N/O)[C@H]1CC[C@H]2C#N, C12H17N3O2:

Rotational constants (GHz): 0.789, 0.297, 0.268

34
CC(=O)N[C@H]1CC[C@]2(/C=N/O)[C@H]1CC[C@H]2C#N C12H17N3O2
H -0.0290 -0.7109 3.5425
H 1.0790 0.3314 -4.6513
C -0.2703 -0.3750 -0.0042
H 1.4855 -1.4449 -0.6139
C -0.6599 1.4369 1.5922
N -1.1474 2.1226 4.0705
C 1.9787 0.5419 0.0308
H -0.7321 -1.3562 -0.0017
H -2.5887 0.5824 1.1685
H 3.0387 0.4074 -0.1798
C 1.0904 -0.4334 -0.7318
H -0.7398 1.4405 -1.1067
H -2.4042 2.2198 0.5217
H -1.9928 0.2121 -1.2187
C 1.6110 0.2564 1.4826
H -1.9977 -3.2815 3.0762
C 0.0800 0.0734 1.4496
H 1.9198 1.0375 2.1776
C -1.8904 1.2771 0.7000
C 0.4505 -0.5382 -4.4707
N 1.0474 -0.1352 -2.1465
C -1.2648 0.6617 -0.5472
H -0.0236 2.2170 1.1648
H 1.5057 0.6885 -2.4898
O -0.1406 -1.9789 -2.6537
N -1.1420 -1.8493 2.2535
H 2.0843 -0.6747 1.7992
C -0.9382 1.8228 2.9729
H -0.5668 -0.3153 -4.7854
O -1.4147 -2.5941 3.4065
H 1.7110 1.5690 -0.2378
H 0.8078 -1.3734 -5.0674
C 0.4215 -0.9624 -3.0232
C -0.3684 -0.8751 2.5209

CC(=O)N[C@H]1CC[C@]2(/C=N/O)[C@@H](C#N)CC[C@@H]12, C12H17N3O2:

Rotational constants (GHz): 0.714, 0.362, 0.325

34
CC(=O)N[C@H]1CC[C@]2(/C=N/O)[C@@H](C#N)CC[C@@H]12 C12H17N3O2
H -1.2202 -0.3795 1.4995
H -2.7404 -1.6191 0.0268
H 0.0804 4.7576 -0.0431
C -0.4859 3.8702 0.2340
H 2.2259 -1.8020 0.9633
H -2.4362 -2.2894 -1.5598
H -1.5424 4.1035 0.1346
C 0.0146 -0.4574 -1.1526
H 1.2787 1.0613 -2.0386
H -1.8508 0.4742 -0.5822
C 1.7758 -1.4968 0.0228
C 0.2646 -1.3217 0.0937
C -0.7290 -2.4609 -0.2030
O -0.5266 2.7608 -1.8885
N 0.6782 -0.3095 2.2471
N -1.2803 -3.9938 1.8451
H -0.2627 3.6156 1.2682
H 0.8755 1.7749 0.7467
O 0.0460 0.3705 3.3006
C -1.4936 -0.3176 -1.2395
C -0.1434 2.7612 -0.7299
H 2.0062 -2.2489 -0.7331
C -0.1695 -0.6215 1.3502
C 2.2712 -0.0957 -0.4359
H 3.0767 -0.1836 -1.1618
H -0.2971 -3.0830 -0.9883
N 0.6384 1.7700 -0.2287
H -1.8363 -0.0806 -2.2429
H 0.7469 0.4464 3.9523
H 0.3381 -1.0866 -1.9918
C 1.0550 0.6539 -1.0555
H 2.6620 0.4654 0.4114
C -1.9884 -1.7115 -0.7547
C -1.0315 -3.3267 0.9332